Bond dissociation enthalpy by substituent (calculated, isolated molecules, 298.15 K, from a machine-learned potential, ±0.02 eV)

{"substituent": "hydroxy", "molecule": "CC#CCC(=O)N(C)CO", "product": "CC#C[CH]C(=O)N(C)CO + [H]", "bond_dissociation_enthalpy_ev": 3.731}
{"substituent": "chloromethyl", "molecule": "CC#CCC(=O)N(C)CCCl", "product": "CC#C[CH]C(=O)N(C)CCCl + [H]", "bond_dissociation_enthalpy_ev": 3.747}
{"substituent": "hydroxymethyl", "molecule": "CC#CCC(=O)N(C)CCO", "product": "CC#C[CH]C(=O)N(C)CCO + [H]", "bond_dissociation_enthalpy_ev": 3.747}
{"substituent": "cyclobutyl", "molecule": "CC#CCC(=O)N(C)CC1CCC1", "product": "CC#C[CH]C(=O)N(C)CC1CCC1 + [H]", "bond_dissociation_enthalpy_ev": 3.757}
{"substituent": "formyl", "molecule": "CC#CCC(=O)N(C)CC=O", "product": "CC#C[CH]C(=O)N(C)CC=O + [H]", "bond_dissociation_enthalpy_ev": 3.762}
{"substituent": "2-hydroxyethyl", "molecule": "CC#CCC(=O)N(C)CCCO", "product": "CC#C[CH]C(=O)N(C)CCCO + [H]", "bond_dissociation_enthalpy_ev": 3.763}
{"substituent": "H", "molecule": "CC#CCC(=O)N(C)C", "product": "CC#C[CH]C(=O)N(C)C + [H]", "bond_dissociation_enthalpy_ev": 3.764}
{"substituent": "fluoro", "molecule": "CC#CCC(=O)N(C)CF", "product": "CC#C[CH]C(=O)N(C)CF + [H]", "bond_dissociation_enthalpy_ev": 3.767}
{"substituent": "phenoxy", "molecule": "CC#CCC(=O)N(C)COc1ccccc1", "product": "CC#C[CH]C(=O)N(C)COc1ccccc1 + [H]", "bond_dissociation_enthalpy_ev": 3.785}

{"substituent": "bromo", "molecule": "CSc1ccc(Br)o1", "product": "CSc1[c]cc(Br)o1 + [H]", "bond_dissociation_enthalpy_ev": 5.145}
{"substituent": "amino", "molecule": "CSc1ccc(N)o1", "product": "CSc1[c]cc(N)o1 + [H]", "bond_dissociation_enthalpy_ev": 5.191}
{"substituent": "hydroxy", "molecule": "CSc1ccc(O)o1", "product": "CSc1[c]cc(O)o1 + [H]", "bond_dissociation_enthalpy_ev": 5.197}
{"substituent": "cyclopropyl", "molecule": "CSc1ccc(C2CC2)o1", "product": "CSc1[c]cc(C2CC2)o1 + [H]", "bond_dissociation_enthalpy_ev": 5.199}
{"substituent": "tert-butyl", "molecule": "CSc1ccc(C(C)(C)C)o1", "product": "CSc1[c]cc(C(C)(C)C)o1 + [H]", "bond_dissociation_enthalpy_ev": 5.199}
{"substituent": "aminomethyl", "molecule": "CSc1ccc(CN)o1", "product": "CSc1[c]cc(CN)o1 + [H]", "bond_dissociation_enthalpy_ev": 5.202}
{"substituent": "ethyl", "molecule": "CCc1ccc(SC)o1", "product": "CCc1c[c]c(SC)o1 + [H]", "bond_dissociation_enthalpy_ev": 5.203}
{"substituent": "ethynyl", "molecule": "C#Cc1ccc(SC)o1", "product": "C#Cc1c[c]c(SC)o1 + [H]", "bond_dissociation_enthalpy_ev": 5.221}
{"substituent": "methylsulfonyl", "molecule": "CSc1ccc(S(C)(=O)=O)o1", "product": "CSc1[c]cc(S(C)(=O)=O)o1 + [H]", "bond_dissociation_enthalpy_ev": 5.231}
{"substituent": "nitro", "molecule": "CSc1ccc([N+](=O)[O-])o1", "product": "CSc1[c]cc([N+](=O)[O-])o1 + [H]", "bond_dissociation_enthalpy_ev": 5.238}
{"substituent": "trifluoromethyl", "molecule": "CSc1ccc(C(F)(F)F)o1", "product": "CSc1[c]cc(C(F)(F)F)o1 + [H]", "bond_dissociation_enthalpy_ev": 5.240}
{"substituent": "cyano", "molecule": "CSc1ccc(C#N)o1", "product": "CSc1[c]cc(C#N)o1 + [H]", "bond_dissociation_enthalpy_ev": 5.240}

{"substituent": "hydroxymethyl", "molecule": "NC(CCO)CC(=O)O", "product": "NC([CH]C(=O)O)CCO + [H]", "bond_dissociation_enthalpy_ev": 4.110}
{"substituent": "methyl", "molecule": "CCC(N)CC(=O)O", "product": "CCC(N)[CH]C(=O)O + [H]", "bond_dissociation_enthalpy_ev": 4.131}
{"substituent": "fluoro", "molecule": "NC(CF)CC(=O)O", "product": "NC([CH]C(=O)O)CF + [H]", "bond_dissociation_enthalpy_ev": 4.140}
{"substituent": "aminomethyl", "molecule": "NCCC(N)CC(=O)O", "product": "NCCC(N)[CH]C(=O)O + [H]", "bond_dissociation_enthalpy_ev": 4.141}
{"substituent": "chloro", "molecule": "NC(CCl)CC(=O)O", "product": "NC([CH]C(=O)O)CCl + [H]", "bond_dissociation_enthalpy_ev": 4.164}
{"substituent": "amino", "molecule": "NCC(N)CC(=O)O", "product": "NCC(N)[CH]C(=O)O + [H]", "bond_dissociation_enthalpy_ev": 4.169}
{"substituent": "hydroxy", "molecule": "NC(CO)CC(=O)O", "product": "NC([CH]C(=O)O)CO + [H]", "bond_dissociation_enthalpy_ev": 4.174}
{"substituent": "isopropyl", "molecule": "CC(C)CC(N)CC(=O)O", "product": "CC(C)CC(N)[CH]C(=O)O + [H]", "bond_dissociation_enthalpy_ev": 4.184}
{"substituent": "benzyl", "molecule": "NC(CCc1ccccc1)CC(=O)O", "product": "NC([CH]C(=O)O)CCc1ccccc1 + [H]", "bond_dissociation_enthalpy_ev": 4.186}
{"substituent": "acetamido", "molecule": "CC(=O)NCC(N)CC(=O)O", "product": "CC(=O)NCC(N)[CH]C(=O)O + [H]", "bond_dissociation_enthalpy_ev": 4.192}
{"substituent": "methylsulfonyl", "molecule": "CS(=O)(=O)CC(N)CC(=O)O", "product": "CS(=O)(=O)CC(N)[CH]C(=O)O + [H]", "bond_dissociation_enthalpy_ev": 4.203}
{"substituent": "bromo", "molecule": "NC(CBr)CC(=O)O", "product": "NC([CH]C(=O)O)CBr + [H]", "bond_dissociation_enthalpy_ev": 4.204}